# Conformers, calculated (gas phase, atoms numbered as in the SMILES, hydrogens last, ±0.004 eV)

## COCN(C(=O)O)C(=O)OC

conformer,shape,relative energy (eV)
1,C1-O2-C3-N4 73°; O2-C3-N4-C5 -102°; C3-N4-C5-O6 -2°; N4-C5-O7-H17 -1°; C3-N4-C8-O9 -176°; hydrogen bond O7-H···O9 1.64 Å,0.000
2,C1-O2-C3-N4 -174°; O2-C3-N4-C5 90°; C3-N4-C5-O6 6°; N4-C5-O7-H17 2°; C3-N4-C8-O9 174°; hydrogen bond O7-H···O9 1.65 Å,0.075
3,C1-O2-C3-N4 72°; O2-C3-N4-C5 80°; C3-N4-C5-O6 5°; N4-C5-O7-H17 -1°; C3-N4-C8-O9 177°; hydrogen bond O7-H···O9 1.65 Å,0.086
4,C1-O2-C3-N4 -179°; O2-C3-N4-C5 88°; C3-N4-C5-O6 6°; N4-C5-O7-H17 2°; C3-N4-C8-O9 -6°,0.291

## COCN(C(=O)O)C(F)F

conformer,shape,relative energy (eV)
1,C1-O2-C3-N4 -70°; O2-C3-N4-C5 -73°; C3-N4-C5-O6 -179°; N4-C5-O7-H16 180°; C3-N4-C8-F9 -57°,0.000
2,C1-O2-C3-N4 66°; O2-C3-N4-C5 -102°; C3-N4-C5-O6 174°; N4-C5-O7-H16 -179°; C3-N4-C8-F9 -75°,0.020
3,C1-O2-C3-N4 70°; O2-C3-N4-C5 -102°; C3-N4-C5-O6 -177°; N4-C5-O7-H16 -179°; C3-N4-C8-F9 -56°,0.021
4,C1-O2-C3-N4 177°; O2-C3-N4-C5 -76°; C3-N4-C5-O6 174°; N4-C5-O7-H16 -180°; C3-N4-C8-F9 -50°,0.044
5,C1-O2-C3-N4 71°; O2-C3-N4-C5 78°; C3-N4-C5-O6 -2°; N4-C5-O7-H16 180°; C3-N4-C8-F9 -61°,0.047